Computed bonds broken and formed (isolated molecules, 298.15 K, bond dissociation enthalpies in kJ/mol, ±2 kJ/mol):

Cc1cc(C(F)(F)F)no1 + F (hydrogen fluoride) -> FCc1cc(C(F)(F)F)no1 + [H][H] (hydrogen); broken C-H in Cc1cc(C(F)(F)F)no1 378.5, F-H in F (hydrogen fluoride) 570.3; formed C-F in FCc1cc(C(F)(F)F)no1 402.8, H-H in [H][H] (hydrogen) 435.4; ΔH 948.8 - 838.2 = 110.6 kJ/mol

Cc1cc(C2CC2)no1 + Cl (hydrogen chloride) -> Cc1cc(C2(Cl)CC2)no1 + [H][H] (hydrogen); broken C-H in Cc1cc(C2CC2)no1 425.4, Cl-H in Cl (hydrogen chloride) 431.1; formed C-Cl in Cc1cc(C2(Cl)CC2)no1 353.7, H-H in [H][H] (hydrogen) 435.4; ΔH 856.5 - 789.1 = 67.4 kJ/mol